**Computed conformers (isolated molecules, atoms numbered as in the SMILES, hydrogens last, ±0.4 kJ/mol)**

O=C(N[C@@H]1CCCCO1)N[C@]1(CCO)C[C@@H]2CCCC[C@@H]2SCN1:

{"conformer": "1", "shape": "O1-C2-N3-C4 -177°; C2-N3-C4-C5 70°; O1-C2-N10-C11 -6°; C2-N10-C11-C12 -174°; N10-C11-C12-C13 56°; hydrogen bond N10-H···O9 2.02 Å; hydrogen bond O14-H···N24 1.96 Å; hydrogen bond N24-H···O1 2.10 Å", "relative_energy_kj_per_mol": 0.00}
{"conformer": "2", "shape": "O1-C2-N3-C4 -179°; C2-N3-C4-C5 66°; O1-C2-N10-C11 -3°; C2-N10-C11-C12 55°; N10-C11-C12-C13 43°; hydrogen bond N10-H···O9 2.10 Å; hydrogen bond N24-H···O14 2.06 Å", "relative_energy_kj_per_mol": 16.75}
{"conformer": "3", "shape": "O1-C2-N3-C4 -19°; C2-N3-C4-C5 57°; O1-C2-N10-C11 -12°; C2-N10-C11-C12 61°; N10-C11-C12-C13 48°; hydrogen bond N24-H···O14 2.12 Å", "relative_energy_kj_per_mol": 29.70}
{"conformer": "4", "shape": "O1-C2-N3-C4 11°; C2-N3-C4-C5 -83°; O1-C2-N10-C11 -14°; C2-N10-C11-C12 60°; N10-C11-C12-C13 47°; hydrogen bond N24-H···O14 2.11 Å", "relative_energy_kj_per_mol": 30.15}

O=C(N[C@@H]1CCCCO1)N[C@]1(CCO)C[C@@H]2CCCC[C@H]2SCN1:

{"conformer": "1", "shape": "O1-C2-N3-C4 -12°; C2-N3-C4-C5 -79°; O1-C2-N10-C11 -9°; C2-N10-C11-C12 67°; N10-C11-C12-C13 85°; N3 on C4 equatorial; C15 on C16 equatorial; S22 on C21 equatorial", "relative_energy_kj_per_mol": 0.00}
{"conformer": "2", "shape": "O1-C2-N3-C4 -148°; C2-N3-C4-C5 176°; O1-C2-N10-C11 7°; C2-N10-C11-C12 50°; N10-C11-C12-C13 35°; hydrogen bond O14-H···O9 1.95 Å; hydrogen bond N24-H···O14 2.12 Å", "relative_energy_kj_per_mol": 0.26}
{"conformer": "3", "shape": "O1-C2-N3-C4 14°; C2-N3-C4-C5 -86°; O1-C2-N10-C11 7°; C2-N10-C11-C12 -70°; N10-C11-C12-C13 -55°; hydrogen bond N24-H···O1 2.20 Å", "relative_energy_kj_per_mol": 5.81}
{"conformer": "4", "shape": "O1-C2-N3-C4 159°; C2-N3-C4-C5 -163°; O1-C2-N10-C11 1°; C2-N10-C11-C12 69°; N10-C11-C12-C13 -171°; hydrogen bond N10-H···O9 2.16 Å; hydrogen bond N24-H···O14 2.09 Å", "relative_energy_kj_per_mol": 7.34}
{"conformer": "5", "shape": "O1-C2-N3-C4 14°; C2-N3-C4-C5 -81°; O1-C2-N10-C11 -12°; C2-N10-C11-C12 61°; N10-C11-C12-C13 43°; hydrogen bond N24-H···O14 2.04 Å", "relative_energy_kj_per_mol": 11.48}

O=C(N[C@@H]1CCCCOC1)[C@@H]1NCCC[C@@H]2SCSC[C@H]2N1:

{"conformer": "1", "shape": "O1-C2-N3-C4 -5°; C2-N3-C4-C5 -82°; O1-C2-C11-N12 -28°; C15 on C16 equatorial; N22 on C21 equatorial", "relative_energy_kj_per_mol": 0.00}
{"conformer": "2", "shape": "O1-C2-N3-C4 -4°; C2-N3-C4-C5 -107°; O1-C2-C11-N12 -28°; C15 on C16 equatorial; N22 on C21 equatorial", "relative_energy_kj_per_mol": 0.91}
{"conformer": "3", "shape": "O1-C2-N3-C4 -7°; C2-N3-C4-C5 -86°; O1-C2-C11-N12 -36°", "relative_energy_kj_per_mol": 15.63}
{"conformer": "4", "shape": "O1-C2-N3-C4 -169°; C2-N3-C4-C5 -154°; O1-C2-C11-N12 6°; C15 on C16 equatorial; N22 on C21 equatorial", "relative_energy_kj_per_mol": 22.49}
{"conformer": "5", "shape": "O1-C2-N3-C4 -4°; C2-N3-C4-C5 -87°; O1-C2-C11-N12 169°; hydrogen bond N3-H···N12 2.15 Å", "relative_energy_kj_per_mol": 22.99}

O=C(N[C@@H]1CCCCOC1)[C@@H]1NCCC[C@H]2SCSC[C@H]2N1:

{"conformer": "1", "shape": "O1-C2-N3-C4 -1°; C2-N3-C4-C5 -92°; O1-C2-C11-N12 -41°; hydrogen bond N12-H···O1 2.17 Å", "relative_energy_kj_per_mol": 0.00}
{"conformer": "2", "shape": "O1-C2-N3-C4 -2°; C2-N3-C4-C5 -135°; O1-C2-C11-N12 -164°; C15 on C16 equatorial; N22 on C21 axial", "relative_energy_kj_per_mol": 13.22}
{"conformer": "3", "shape": "O1-C2-N3-C4 3°; C2-N3-C4-C5 -154°; O1-C2-C11-N12 108°; C15 on C16 equatorial; N22 on C21 axial", "relative_energy_kj_per_mol": 20.31}
{"conformer": "4", "shape": "O1-C2-N3-C4 -3°; C2-N3-C4-C5 -84°; O1-C2-C11-N12 104°", "relative_energy_kj_per_mol": 24.07}
{"conformer": "5", "shape": "O1-C2-N3-C4 -8°; C2-N3-C4-C5 -83°; O1-C2-C11-N12 92°; C15 on C16 axial; N22 on C21 equatorial; hydrogen bond N22-H···O1 2.17 Å", "relative_energy_kj_per_mol": 25.56}

O=C(N[C@@H]1CCCCOC1)N[C@@H]1CSC[C@@H]2NCNC[C@@H]21:

{"conformer": "1", "shape": "O1-C2-N3-C4 -7°; C2-N3-C4-C5 -156°; O1-C2-N11-C12 -11°; C2-N11-C12-C13 -74°; N11 on C12 equatorial; N17 on C16 equatorial; C20 on C21 axial; C15 on C16 axial; C12 on C21 equatorial", "relative_energy_kj_per_mol": 0.00}
{"conformer": "2", "shape": "O1-C2-N3-C4 -9°; C2-N3-C4-C5 -156°; O1-C2-N11-C12 -10°; C2-N11-C12-C13 -157°; N11 on C12 equatorial; N17 on C16 equatorial; C20 on C21 axial; C15 on C16 axial; C12 on C21 equatorial", "relative_energy_kj_per_mol": 0.54}
{"conformer": "3", "shape": "O1-C2-N3-C4 -9°; C2-N3-C4-C5 -146°; O1-C2-N11-C12 -10°; C2-N11-C12-C13 -73°", "relative_energy_kj_per_mol": 9.25}
{"conformer": "4", "shape": "O1-C2-N3-C4 160°; C2-N3-C4-C5 83°; O1-C2-N11-C12 9°; C2-N11-C12-C13 -162°; N11 on C12 equatorial; N17 on C16 equatorial; C20 on C21 axial; C15 on C16 axial; C12 on C21 equatorial", "relative_energy_kj_per_mol": 12.99}
{"conformer": "5", "shape": "O1-C2-N3-C4 3°; C2-N3-C4-C5 -162°; O1-C2-N11-C12 -145°; C2-N11-C12-C13 28°; hydrogen bond N3-H···N19 1.98 Å", "relative_energy_kj_per_mol": 13.75}

O=C(N[C@@H]1CCCCOC1)N[C@@H]1CSC[C@@H]2NCNC[C@H]21:

{"conformer": "1", "shape": "O1-C2-N3-C4 -10°; C2-N3-C4-C5 -79°; O1-C2-N11-C12 11°; C2-N11-C12-C13 -154°", "relative_energy_kj_per_mol": 0.00}
{"conformer": "2", "shape": "O1-C2-N3-C4 156°; C2-N3-C4-C5 -63°; O1-C2-N11-C12 11°; C2-N11-C12-C13 -168°", "relative_energy_kj_per_mol": 2.01}
{"conformer": "3", "shape": "O1-C2-N3-C4 9°; C2-N3-C4-C5 -114°; O1-C2-N11-C12 13°; C2-N11-C12-C13 -172°", "relative_energy_kj_per_mol": 2.12}
{"conformer": "4", "shape": "O1-C2-N3-C4 -12°; C2-N3-C4-C5 -77°; O1-C2-N11-C12 -13°; C2-N11-C12-C13 -75°", "relative_energy_kj_per_mol": 11.37}
{"conformer": "5", "shape": "O1-C2-N3-C4 157°; C2-N3-C4-C5 69°; O1-C2-N11-C12 -13°; C2-N11-C12-C13 -95°", "relative_energy_kj_per_mol": 13.34}